A distorted molecule: computed positions (bohr) and forces (hartree/bohr, ±0.00018); atoms in the order of the SMILES, hydrogens last

# CC[C@@H](Br)C=O

Energy above the relaxed shape: 0.0533 hartree

atom  x (bohr)  y (bohr)  z (bohr)  Fx (hartree/bohr)  Fy (hartree/bohr)  Fz (hartree/bohr)
C1    0.931     -0.901    3.323     -0.1092            -0.1684            -0.0809
C2    -0.763    -0.178    1.027     -0.0257            0.0517             0.0206
C3    0.513     0.440     -1.467    0.0200             -0.0195            0.0159
Br4   1.962     -2.892    -2.920    -0.0083            0.0235             0.0034
C5    -1.161    1.606     -3.482    -0.0387            -0.0263            0.0708
O6    -3.347    2.132     -2.920    0.0289             0.0034             -0.0258
H7    1.716     -2.953    2.610     -0.0115            0.0476             0.0291
H8    2.270     0.224     3.419     0.1298             0.1071             0.0160
H9    -0.105    -1.151    5.031     -0.0074            0.0005             0.0090
H10   -1.560    1.782     1.562     0.0050             -0.0251            -0.0083
H11   -2.487    -1.329    0.729     0.0155             0.0010             0.0029
H12   2.198     1.645     -1.169    -0.0052            -0.0089            -0.0038
H13   -0.225    1.586     -5.202    0.0068             0.0135             -0.0489